Conformers, calculated (isolated molecules, atoms numbered as in the SMILES, hydrogens last, machine-learned potential, ±0.1 kcal/mol)

**COCOC(=S)COC(C)=O**

{"conformer": "1", "shape": "C1-O2-C3-O4 73°; O2-C3-O4-C5 -170°; C3-O4-C5-S6 -5°; O4-C5-C7-O8 11°; C5-C7-O8-C9 -79°", "relative_energy_kcal_per_mol": 0.00}
{"conformer": "2", "shape": "C1-O2-C3-O4 72°; O2-C3-O4-C5 180°; C3-O4-C5-S6 0°; O4-C5-C7-O8 -175°; C5-C7-O8-C9 -84°", "relative_energy_kcal_per_mol": 0.49}
{"conformer": "3", "shape": "C1-O2-C3-O4 -72°; O2-C3-O4-C5 -179°; C3-O4-C5-S6 -2°; O4-C5-C7-O8 -13°; C5-C7-O8-C9 -71°", "relative_energy_kcal_per_mol": 0.75}
{"conformer": "4", "shape": "C1-O2-C3-O4 -72°; O2-C3-O4-C5 180°; C3-O4-C5-S6 -3°; O4-C5-C7-O8 -13°; C5-C7-O8-C9 -71°", "relative_energy_kcal_per_mol": 0.77}
{"conformer": "5", "shape": "C1-O2-C3-O4 -69°; O2-C3-O4-C5 -81°; C3-O4-C5-S6 -3°; O4-C5-C7-O8 179°; C5-C7-O8-C9 -81°", "relative_energy_kcal_per_mol": 1.00}

**COCOC(=S)Cc1ccc(Cl)cc1**

{"conformer": "1", "shape": "C1-O2-C3-O4 -71°; O2-C3-O4-C5 174°; C3-O4-C5-S6 4°; O4-C5-C7-C8 71°; C5-C7-C8-C9 -96°", "relative_energy_kcal_per_mol": 0.00}
{"conformer": "2", "shape": "C1-O2-C3-O4 73°; O2-C3-O4-C5 -176°; C3-O4-C5-S6 -3°; O4-C5-C7-C8 -71°; C5-C7-C8-C9 92°", "relative_energy_kcal_per_mol": 0.01}
{"conformer": "3", "shape": "C1-O2-C3-O4 -65°; O2-C3-O4-C5 -78°; C3-O4-C5-S6 -9°; O4-C5-C7-C8 -72°; C5-C7-C8-C9 -81°", "relative_energy_kcal_per_mol": 0.39}
{"conformer": "4", "shape": "C1-O2-C3-O4 -72°; O2-C3-O4-C5 -179°; C3-O4-C5-S6 -2°; O4-C5-C7-C8 -82°; C5-C7-C8-C9 -97°", "relative_energy_kcal_per_mol": 0.61}
{"conformer": "5", "shape": "C1-O2-C3-O4 -69°; O2-C3-O4-C5 -83°; C3-O4-C5-S6 -1°; O4-C5-C7-C8 77°; C5-C7-C8-C9 -91°", "relative_energy_kcal_per_mol": 1.38}